Computed isomers of C10H12S2 (isolated molecules, 298.15 K, from a machine-learned potential, ±2 kJ/mol)

isomer	relative enthalpy (kJ/mol)
c1ccc(C[C@@H]2CSCS2)cc1	0
CSC(=S)Cc1ccc(C)cc1	13
CSC/C=C/c1cccc(S)c1	54
CS/C=C\c1cccc(SC)c1	60
CSC1=CCC[C@@H]1c1cccs1	68